Bonds broken and formed, calculated (isolated molecules, 298.15 K, bond dissociation enthalpies in kJ/mol, from a machine-learned potential, ±2 kJ/mol)

C=CS(=O)(=O)CCN + ClCl (chlorine) → Cl (hydrogen chloride) + C=CS(=O)(=O)C(Cl)CN
Broken: H-C in C=CS(=O)(=O)CCN 417, Cl-Cl in ClCl (chlorine) 242
Formed: H-Cl in Cl (hydrogen chloride) 431, C-Cl in C=CS(=O)(=O)C(Cl)CN 336
ΔH = 659 - 767 = -108 kJ/mol

O=[N+]([O-])c1ccon1 + N (ammonia) → Nc1cc([N+](=O)[O-])no1 + [H][H] (hydrogen)
Broken: C-H in O=[N+]([O-])c1ccon1 502, N-H in N (ammonia) 449
Formed: C-N in Nc1cc([N+](=O)[O-])no1 481, H-H in [H][H] (hydrogen) 435
ΔH = 951 - 916 = 35 kJ/mol